Calculated isomers (gas phase, 298.15 K)

**C5H9N3O3 (±0.2 kcal/mol)**

{"isomer": "NC/C=N\\OC(=O)CC(N)=O", "relative_enthalpy_kcal_per_mol": 1.5}
{"isomer": "NC/C=N/OC(=O)CC(N)=O", "relative_enthalpy_kcal_per_mol": 0.0}

**C5H9NO3 (±0.4 kcal/mol)**

{"isomer": "C=NOC(=O)CCCO", "relative_enthalpy_kcal_per_mol": 62.2}
{"isomer": "NCOC(=O)C[C@H]1CO1", "relative_enthalpy_kcal_per_mol": 44.7}
{"isomer": "NCCC(=O)OCC=O", "relative_enthalpy_kcal_per_mol": 27.4}
{"isomer": "CC(=O)COC(=O)CN", "relative_enthalpy_kcal_per_mol": 21.5}
{"isomer": "CC(=O)CC(=O)OCN", "relative_enthalpy_kcal_per_mol": 16.4}
{"isomer": "COC(=O)CNC(C)=O", "relative_enthalpy_kcal_per_mol": 6.9}
{"isomer": "CCC(=O)OCC(N)=O", "relative_enthalpy_kcal_per_mol": 2.1}
{"isomer": "CCOC(=O)CC(N)=O", "relative_enthalpy_kcal_per_mol": 0.0}

**C14H18O2Si (±0.3 kcal/mol)**

{"isomer": "C=C/C=C(/Oc1ccccc1)C(=O)[Si](C)(C)C", "relative_enthalpy_kcal_per_mol": 1.7}
{"isomer": "C=C/C=C(\\Oc1ccccc1)C(=O)[Si](C)(C)C", "relative_enthalpy_kcal_per_mol": 0.0}

**C4H7ClS (±0.16 kcal/mol)**

{"isomer": "SC/C=C\\CCl", "relative_enthalpy_kcal_per_mol": 1.5}
{"isomer": "SC/C=C/CCl", "relative_enthalpy_kcal_per_mol": 0.0}

**C18H26N2O2S2 (±0.3 kcal/mol)**

{"isomer": "CSc1ccncc1C(=O)NCO[C@H]1CCCCC[C@@H]2SCC[C@H]12", "relative_enthalpy_kcal_per_mol": 3.6}
{"isomer": "CSc1ccncc1C(=O)NCO[C@H]1CCCCC[C@H]2SCC[C@H]21", "relative_enthalpy_kcal_per_mol": 3.4}
{"isomer": "CSc1ccncc1C(=O)NCO[C@H]1CCCCC[C@@H]2SCC[C@@H]12", "relative_enthalpy_kcal_per_mol": 1.0}
{"isomer": "CSc1ccncc1C(=O)NCO[C@H]1CCCCC[C@H]2SCC[C@@H]21", "relative_enthalpy_kcal_per_mol": 0.0}

**C9H11N3O3 (±0.7 kcal/mol)**

{"isomer": "NCC/C(=N\\O)c1ccc([N+](=O)[O-])cc1", "relative_enthalpy_kcal_per_mol": 52.7}
{"isomer": "NC(=O)[C@H](N)Cc1ccc([N+](=O)[O-])cc1", "relative_enthalpy_kcal_per_mol": 0.0}

**C6H8O3S (±0.2 kcal/mol)**

{"isomer": "CS(=O)(=O)/C=C\\C=C/C=O", "relative_enthalpy_kcal_per_mol": 5.1}
{"isomer": "CS(=O)(=O)/C=C/C=C\\C=O", "relative_enthalpy_kcal_per_mol": 2.5}
{"isomer": "CS(=O)(=O)/C=C\\C=C\\C=O", "relative_enthalpy_kcal_per_mol": 1.9}
{"isomer": "CS(=O)(=O)/C=C/C=C/C=O", "relative_enthalpy_kcal_per_mol": 0.0}

**C7H9NO2 (±0.2 kcal/mol)**

{"isomer": "N#CC/C=C/OC[C@H]1CO1", "relative_enthalpy_kcal_per_mol": 0.2}
{"isomer": "N#CC/C=C\\OC[C@H]1CO1", "relative_enthalpy_kcal_per_mol": 0.0}